## Enthalpies of isomers, computed (gas phase, 298.15 K)

### C20H30N2OS (±0.3 kcal/mol)

isomer: relative enthalpy (kcal/mol)
- CN[C@]1(C)CCC[C@H](CO)c2ccc(S[C@H]3C[C@@H]4CC[C@@H]4C3)nc21: 0.0
- CN[C@]1(C)CCC[C@@H](CO)c2ccc(SC3C[C@@H]4CC[C@H]4C3)nc21: 21.6
- CN[C@]1(C)CCC[C@H](CO)c2ccc(SC3C[C@@H]4CC[C@H]4C3)nc21: 21.7
- CN[C@]1(C)CCC[C@@H](CO)c2ccc(SC3C[C@H]4CC[C@@H]4C3)nc21: 22.0

### C6H11NO (±0.4 kcal/mol)

- C1CO[C@H]2NC[C@H]2C1: 0.0
- CC[C@H]1C[C@@H]1/C=N\O: 26.1

### C9H13N3O (±0.2 kcal/mol)

- CN[C@H]1C[C@H]1[C@H](O)c1cncnc1: 0.0
- CN[C@H]1C[C@H]1[C@@H](O)c1cncnc1: 0.6
- CN[C@H]1C[C@@H]1[C@@H](O)c1cncnc1: 2.0
- CN[C@H]1C[C@@H]1[C@H](O)c1cncnc1: 2.4

### C9H9Cl (±0.2 kcal/mol)

- ClC/C=C/c1ccccc1: 0.0
- ClC/C=C\c1ccccc1: 1.4

### C15H20ClN5O3 (±1 kcal/mol)

- CCOC(C)(C)CC(=O)n1cc(OCc2cncnn2)c(N)c1Cl: 0.0
- CC[C@H]1CCC[C@H](C(=O)C[C@@H](N)c2nc(Cl)nn2C#C/C=N\O)O1: 40.3

### C7H17N3O (±0.2 kcal/mol)

- CN[C@H]1CCC[C@@H]1N(O)CN: 0.0
- CN[C@H]1CCC[C@H]1N(O)CN: 0.4